**Effects of one substituent (calculated, gas phase, 298.15 K, ±2 kJ/mol)**

Bond dissociation enthalpy:

{"substituent": "acetyl", "molecule": "CCOC(=O)OCC(C)=O", "product": "C[CH]OC(=O)OCC(C)=O + [H]", "bond_dissociation_enthalpy_kj_per_mol": 412.4}
{"substituent": "methylsulfonyl", "molecule": "CCOC(=O)OCS(C)(=O)=O", "product": "C[CH]OC(=O)OCS(C)(=O)=O + [H]", "bond_dissociation_enthalpy_kj_per_mol": 414.7}
{"substituent": "H", "molecule": "CCOC(=O)OC", "product": "C[CH]OC(=O)OC + [H]", "bond_dissociation_enthalpy_kj_per_mol": 410.8}
{"substituent": "ethynyl", "molecule": "C#CCOC(=O)OCC", "product": "C#CCOC(=O)O[CH]C + [H]", "bond_dissociation_enthalpy_kj_per_mol": 411.3}
{"substituent": "methylsulfinyl", "molecule": "CCOC(=O)OCS(C)=O", "product": "C[CH]OC(=O)OCS(C)=O + [H]", "bond_dissociation_enthalpy_kj_per_mol": 412.8}
{"substituent": "propynyl", "molecule": "CC#CCOC(=O)OCC", "product": "CC#CCOC(=O)O[CH]C + [H]", "bond_dissociation_enthalpy_kj_per_mol": 410.9}

Deprotonation enthalpy:

{"substituent": "methylsulfonyl", "molecule": "CS(=O)(=O)C1CCC(=O)O1", "product": "CS(=O)(=O)[C-]1CCC(=O)O1", "deprotonation_enthalpy_kj_per_mol": 1514.3}
{"substituent": "carbamoyl", "molecule": "NC(=O)C1CCC(=O)O1", "product": "NC(=O)[C-]1CCC(=O)O1", "deprotonation_enthalpy_kj_per_mol": 1536.8}
{"substituent": "formyl", "molecule": "O=CC1CCC(=O)O1", "product": "O=C[C-]1CCC(=O)O1", "deprotonation_enthalpy_kj_per_mol": 1479.9}
{"substituent": "cyano", "molecule": "N#CC1CCC(=O)O1", "product": "N#C[C-]1CCC(=O)O1", "deprotonation_enthalpy_kj_per_mol": 1512.6}
{"substituent": "acetyl", "molecule": "CC(=O)C1CCC(=O)O1", "product": "CC(=O)[C-]1CCC(=O)O1", "deprotonation_enthalpy_kj_per_mol": 1494.9}
{"substituent": "methoxycarbonyl", "molecule": "COC(=O)C1CCC(=O)O1", "product": "COC(=O)[C-]1CCC(=O)O1", "deprotonation_enthalpy_kj_per_mol": 1520.5}
{"substituent": "carboxy", "molecule": "O=C1CCC(C(=O)O)O1", "product": "O=C1CC[C-](C(=O)O)O1", "deprotonation_enthalpy_kj_per_mol": 1505.7}
{"substituent": "nitro", "molecule": "O=C1CCC([N+](=O)[O-])O1", "product": "O=C1CC[C-]([N+](=O)[O-])O1", "deprotonation_enthalpy_kj_per_mol": 1471.0}

Diels-Alder reaction with 1,3-butadiene with C=CC=C:

{"substituent": "4-methoxyphenyl", "molecule": "C=CC(OC(=O)Cc1ccc(OC)cc1)SC", "product": "COc1ccc(CC(=O)OC(SC)C2CC=CCC2)cc1", "reaction_enthalpy_kj_per_mol": -170.4}
{"substituent": "dimethylphosphino", "molecule": "C=CC(OC(=O)CP(C)C)SC", "product": "CSC(OC(=O)CP(C)C)C1CC=CCC1", "reaction_enthalpy_kj_per_mol": -170.7}
{"substituent": "isopropyl", "molecule": "C=CC(OC(=O)CC(C)C)SC", "product": "CSC(OC(=O)CC(C)C)C1CC=CCC1", "reaction_enthalpy_kj_per_mol": -168.3}
{"substituent": "cyano", "molecule": "C=CC(OC(=O)CC#N)SC", "product": "CSC(OC(=O)CC#N)C1CC=CCC1", "reaction_enthalpy_kj_per_mol": -168.3}
{"substituent": "H", "molecule": "C=CC(OC(C)=O)SC", "product": "CSC(OC(C)=O)C1CC=CCC1", "reaction_enthalpy_kj_per_mol": -172.0}
{"substituent": "methylthio", "molecule": "C=CC(OC(=O)CSC)SC", "product": "CSCC(=O)OC(SC)C1CC=CCC1", "reaction_enthalpy_kj_per_mol": -165.6}